Isomers (computed, gas phase, 298.15 K):

C10H8F3N5S (±0.3 kcal/mol)

isomer: relative enthalpy (kcal/mol)
N#Cc1cnncc1/N=N/[C@]1(F)C[C@@H](S)[C@@H]1C(F)F: 0.0
N#Cc1cnncc1/N=N/[C@]1(F)C[C@H](S)[C@@H]1C(F)F: 0.7
N#Cc1cnncc1/N=N/[C@]1(F)C[C@@H](S)[C@H]1C(F)F: 1.3

C10H17F3N3O5PS (±0.3 kcal/mol)

COC(=O)[C@]1(/C=N/O)[C@H](C(F)(F)F)CCN1[P@](C)CS(N)(=O)=O: 0.0
COC(=O)[C@]1(/C=N/O)[C@@H](C(F)(F)F)CCN1[P@@](C)CS(N)(=O)=O: 0.1
COC(=O)[C@]1(/C=N/O)[C@H](C(F)(F)F)CCN1[P@@](C)CS(N)(=O)=O: 0.7
COC(=O)[C@]1(/C=N\O)[C@H](C(F)(F)F)CCN1[P@](C)CS(N)(=O)=O: 2.1

C13H18N3O3PS (±0.9 kcal/mol)

CCOc1ccc(P(C)C)c(S(=O)(=O)Nc2ccn[nH]2)c1: 0.0
CC(C)C(=N\OP(C)C)/C(Cc1csc(O)c1)=N/OC#N: 70.7

C5H11BrO2 (±0.4 kcal/mol)

CC[C@H](O)[C@H](O)CBr: 0.0
CO[C@H](Br)CCCO: 12.4
COCC[C@H](Br)CO: 14.2

C10H17NOS (±0.2 kcal/mol)

C#C[C@H]1SCCCC[C@H]1O[C@H](C)N: 0.0
C#C[C@H]1SCCCC[C@@H]1O[C@H](C)N: 0.1
C#C[C@H]1SCCCC[C@H]1O[C@@H](C)N: 0.3
C#C[C@H]1SCCCC[C@@H]1O[C@@H](C)N: 0.8

C8H9N3O3 (±0.2 kcal/mol)

O=C(NCO)c1ccc(/C=N/O)nc1: 0.0
O=C(NCO)c1ccc(/C=N\O)nc1: 1.8